## Electron affinities of radicals, computed (isolated molecules, 298.15 K, ±2 kJ/mol)

radical: anion | electron affinity (kJ/mol)
[NH]c1ccc(CC(=O)OO[N+](=O)[O-])cc1: [NH-]c1ccc(CC(=O)OO[N+](=O)[O-])cc1 | 198
CS(=O)[CH]C(=O)OO[N+](=O)[O-]: CS(=O)[CH-]C(=O)OO[N+](=O)[O-] | 319
[O]B(O)CC(=O)OO[N+](=O)[O-]: O=C(CB([O-])O)OO[N+](=O)[O-] | 358